## Conformers, calculated (gas phase, atoms numbered as in the SMILES, hydrogens last, from a machine-learned potential, ±0.004 eV)

### C#C[C@@H]1C[C@@H](C(N)=O)N(CC)[C@](C)(C=O)C1

conformer	shape	relative energy (eV)
1	C4-C5-C6-N7 173°; C5-C6-N7-H22 -19°; C5-N9-C10-C11 83°; N9-C12-C14-O15 -141°; C2 on C3 equatorial; C6 on C5 axial; C10 on N9 axial; C13 on C12 axial; C14 on C12 equatorial	0.000
2	C4-C5-C6-N7 -99°; C5-C6-N7-H22 2°; C5-N9-C10-C11 -63°; N9-C12-C14-O15 140°; C2 on C3 equatorial; C6 on C5 axial; C10 on N9 equatorial; C13 on C12 axial; C14 on C12 equatorial	0.042
3	C4-C5-C6-N7 147°; C5-C6-N7-H22 178°; C5-N9-C10-C11 80°; N9-C12-C14-O15 -3°	0.051
4	C4-C5-C6-N7 -9°; C5-C6-N7-H22 -7°; C5-N9-C10-C11 -52°; N9-C12-C14-O15 144°; C2 on C3 equatorial; C6 on C5 axial; C10 on N9 equatorial; C13 on C12 axial; C14 on C12 equatorial	0.110

### CC(C)(C)N1C[C@@H](Cc2ccccc2)CC1=O

conformer	shape	relative energy (eV)
1	C1-C2-N5-C6 -21°; C6-C7-C8-C9 -61°; C7-C8-C9-C10 -72°	0.000
2	C1-C2-N5-C6 97°; C6-C7-C8-C9 -63°; C7-C8-C9-C10 105°	0.000
3	C1-C2-N5-C6 102°; C6-C7-C8-C9 50°; C7-C8-C9-C10 83°	0.007
4	C1-C2-N5-C6 23°; C6-C7-C8-C9 -60°; C7-C8-C9-C10 102°	0.011
5	C1-C2-N5-C6 98°; C6-C7-C8-C9 180°; C7-C8-C9-C10 75°	0.025

### C=C(CO)CO/C=C/C(F)F

conformer	shape	relative energy (eV)
1	C1-C2-C3-O4 118°; C2-C3-O4-H16 -63°; C1-C2-C5-O6 120°; C2-C5-O6-C7 178°; C5-O6-C7-C8 1°	0.000
2	C1-C2-C3-O4 104°; C2-C3-O4-H16 51°; C1-C2-C5-O6 -130°; C2-C5-O6-C7 -178°; C5-O6-C7-C8 0°	0.011
3	C1-C2-C3-O4 129°; C2-C3-O4-H16 174°; C1-C2-C5-O6 4°; C2-C5-O6-C7 -180°; C5-O6-C7-C8 0°	0.032
4	C1-C2-C3-O4 -123°; C2-C3-O4-H16 -159°; C1-C2-C5-O6 -135°; C2-C5-O6-C7 75°; C5-O6-C7-C8 -1°	0.039
5	C1-C2-C3-O4 119°; C2-C3-O4-H16 -63°; C1-C2-C5-O6 -1°; C2-C5-O6-C7 180°; C5-O6-C7-C8 2°	0.042

### C=C(CO)CO/C=C\C(F)F

conformer	shape	relative energy (eV)
1	C1-C2-C3-O4 118°; C2-C3-O4-H16 -63°; C1-C2-C5-O6 1°; C2-C5-O6-C7 79°; C5-O6-C7-C8 -170°	0.000
2	C1-C2-C3-O4 -127°; C2-C3-O4-H16 -175°; C1-C2-C5-O6 1°; C2-C5-O6-C7 80°; C5-O6-C7-C8 -172°	0.021
3	C1-C2-C3-O4 119°; C2-C3-O4-H16 -66°; C1-C2-C5-O6 118°; C2-C5-O6-C7 163°; C5-O6-C7-C8 165°	0.023
4	C1-C2-C3-O4 -136°; C2-C3-O4-H16 -82°; C1-C2-C5-O6 -134°; C2-C5-O6-C7 -173°; C5-O6-C7-C8 -168°	0.036
5	C1-C2-C3-O4 5°; C2-C3-O4-H16 69°; C1-C2-C5-O6 -119°; C2-C5-O6-C7 -172°; C5-O6-C7-C8 -171°	0.046

### CN(c1cc(N)nc(NO)c1)[C@@](F)(Cc1cccc(Cl)n1)B(O)O

conformer	shape	relative energy (eV)
1	C1-N2-C3-C4 21°; C4-C5-N6-H29 164°; N7-C8-N9-O10 154°; C8-N9-O10-H32 -51°; C1-N2-C12-F13 -50°	0.000
2	C1-N2-C3-C4 -165°; C4-C5-N6-H29 -31°; N7-C8-N9-O10 -154°; C8-N9-O10-H32 -124°; C1-N2-C12-F13 -33°	0.179
3	C1-N2-C3-C4 14°; C4-C5-N6-H29 163°; N7-C8-N9-O10 154°; C8-N9-O10-H32 127°; C1-N2-C12-F13 -32°	0.204
4	C1-N2-C3-C4 -167°; C4-C5-N6-H29 -164°; N7-C8-N9-O10 154°; C8-N9-O10-H32 122°; C1-N2-C12-F13 -26°	0.271
5	C1-N2-C3-C4 -168°; C4-C5-N6-H29 -29°; N7-C8-N9-O10 154°; C8-N9-O10-H32 123°; C1-N2-C12-F13 -24°	0.271

### C=C(C#CC)/C=C\OC

conformer	shape	relative energy (eV)
1	C1-C2-C6-C7 0°; C6-C7-O8-C9 -179°	0.000
2	C1-C2-C6-C7 2°; C6-C7-O8-C9 179°	0.000
3	C1-C2-C6-C7 177°; C6-C7-O8-C9 172°	0.034
4	C1-C2-C6-C7 52°; C6-C7-O8-C9 23°	0.144